## Conformers, calculated (gas phase, atoms numbered as in the SMILES, hydrogens last, ±0.004 eV)

### O=C[C@H]1CC[C@H](C(F)F)C1=O

conformer	shape	relative energy (eV)
1	O1-C2-C3-C4 6°; C5-C6-C7-F8 -54°	0.000
2	O1-C2-C3-C4 0°; C5-C6-C7-F8 -52°	0.005
3	O1-C2-C3-C4 4°; C5-C6-C7-F8 49°	0.080
4	O1-C2-C3-C4 2°; C5-C6-C7-F8 -62°	0.086
5	O1-C2-C3-C4 2°; C5-C6-C7-F8 -178°	0.111

### O=C[C@H]1CC[C@@H](C(F)F)C1=O

conformer	shape	relative energy (eV)
1	O1-C2-C3-C4 7°; C5-C6-C7-F8 -64°	0.000
2	O1-C2-C3-C4 13°; C5-C6-C7-F8 -65°	0.047
3	O1-C2-C3-C4 116°; C5-C6-C7-F8 -67°	0.076
4	O1-C2-C3-C4 5°; C5-C6-C7-F8 -173°	0.111
5	O1-C2-C3-C4 -103°; C5-C6-C7-F8 48°	0.141

### CC(C)(C)OC(=O)CC(=O)O

conformer	shape	relative energy (eV)
1	C1-C2-O5-C6 -62°; C2-O5-C6-O7 0°; O5-C6-C8-C9 -180°; C6-C8-C9-O10 -180°; C8-C9-O11-H23 0°; hydrogen bond O11-H···O7 1.73 Å	0.000
2	C1-C2-O5-C6 -59°; C2-O5-C6-O7 -7°; O5-C6-C8-C9 -80°; C6-C8-C9-O10 -1°; C8-C9-O11-H23 179°	0.032
3	C1-C2-O5-C6 -176°; C2-O5-C6-O7 -7°; O5-C6-C8-C9 -76°; C6-C8-C9-O10 -7°; C8-C9-O11-H23 179°	0.032
4	C1-C2-O5-C6 -179°; C2-O5-C6-O7 -3°; O5-C6-C8-C9 -46°; C6-C8-C9-O10 126°; C8-C9-O11-H23 -180°	0.047